Reaction enthalpies from bond strengths, computed (gas phase, 298.15 K, bond dissociation enthalpies in kcal/mol, machine-learned potential, ±0.5 kcal/mol):

Cn1nccn1 + CCl → Cc1cnn(C)n1 + Cl
Broken: C-H in Cn1nccn1 119.7, C-Cl in CCl 83.6
Formed: C-C in Cc1cnn(C)n1 111.4, H-Cl in Cl 103.0
ΔH = 203.3 - 214.4 = -11.1 kcal/mol